Bond dissociation enthalpies (calculated, isolated molecules, 298.15 K, some bonds left out, machine-learned potential, ±0.02 eV)

CP(C)C1CCCC1

bond: radicals formed; bond dissociation enthalpy (eV)
- C-H: [CH2]P(C)C1CCCC1 + [H]; 4.223
- C-H: CP(C)C1C[CH]CC1 + [H]; 4.171
- C-H: CP(C)C1[CH]CCC1 + [H]; 4.150
- C-H: CP(C)[C]1CCCC1 + [H]; 3.976
- C-P: [CH3] + C[P]C1CCCC1; 3.234
- C-P: C[P]C + [CH]1CCCC1; 2.998

CS(=O)(=O)C1CCC(Br)C1

- C-H: [CH2]S(=O)(=O)C1CCC(Br)C1 + [H]; 4.533
- C-H: CS(=O)(=O)C1CC[C](Br)C1 + [H]; 4.261
- C-H: CS(=O)(=O)C1[CH]CC(Br)C1 + [H]; 4.245
- C-H: CS(=O)(=O)C1C[CH]C(Br)C1 + [H]; 4.213
- C-H: CS(=O)(=O)[C]1CCC(Br)C1 + [H]; 4.194
- C-H: CS(=O)(=O)C1[CH]C(Br)CC1 + [H]; 4.104
- C-S: [CH3] + O=[S](=O)C1CCC(Br)C1; 3.125
- C-S: C[S](=O)=O + BrC1C[CH]CC1; 3.064
- C-Br: CS(=O)(=O)C1C[CH]CC1 + [Br]; 3.062

CS(=O)(=O)C1CCC(C2CC2)C1

- C-H: CS(=O)(=O)C1CCC(C2[CH]C2)C1 + [H]; 4.730
- C-H: CS(=O)(=O)C1CCC([C]2CC2)C1 + [H]; 4.623
- C-H: [CH2]S(=O)(=O)C1CCC(C2CC2)C1 + [H]; 4.533
- C-H: CS(=O)(=O)C1C[CH]C(C2CC2)C1 + [H]; 4.267
- C-C: CS(=O)(=O)C1C[CH]CC1 + [CH]1CC1; 4.219
- C-H: CS(=O)(=O)[C]1CCC(C2CC2)C1 + [H]; 4.197
- C-H: CS(=O)(=O)C1[CH]C(C2CC2)CC1 + [H]; 4.181
- C-H: CS(=O)(=O)C1[CH]CC(C2CC2)C1 + [H]; 4.174
- C-H: CS(=O)(=O)C1CC[C](C2CC2)C1 + [H]; 4.104
- C-S: [CH3] + O=[S](=O)C1CCC(C2CC2)C1; 3.094
- C-S: C[S](=O)=O + [CH]1CCC(C2CC2)C1; 3.093

CS(=O)(=O)C1CCC(CN)C1

- C-H: [CH2]S(=O)(=O)C1CCC(CN)C1 + [H]; 4.527
- N-H: CS(=O)(=O)C1CCC(C[NH])C1 + [H]; 4.307
- C-H: CS(=O)(=O)C1C[CH]C(CN)C1 + [H]; 4.255
- C-H: CS(=O)(=O)C1[CH]CC(CN)C1 + [H]; 4.197
- C-H: CS(=O)(=O)[C]1CCC(CN)C1 + [H]; 4.193
- C-H: CS(=O)(=O)C1CC[C](CN)C1 + [H]; 4.174
- C-H: CS(=O)(=O)C1[CH]C(CN)CC1 + [H]; 4.164
- C-H: CS(=O)(=O)C1CCC([CH]N)C1 + [H]; 3.999
- C-N: [CH2]C1CCC(S(C)(=O)=O)C1 + [NH2]; 3.719
- C-C: CS(=O)(=O)C1C[CH]CC1 + [CH2]N; 3.511
- C-S: [CH3] + NCC1CCC([S](=O)=O)C1; 3.100
- C-S: C[S](=O)=O + NCC1C[CH]CC1; 3.082

CS(=O)(=O)C1CCC(Cl)C1

- C-H: [CH2]S(=O)(=O)C1CCC(Cl)C1 + [H]; 4.533
- C-H: CS(=O)(=O)C1[CH]CC(Cl)C1 + [H]; 4.240
- C-H: CS(=O)(=O)C1C[CH]C(Cl)C1 + [H]; 4.217
- C-H: CS(=O)(=O)C1CC[C](Cl)C1 + [H]; 4.211
- C-H: CS(=O)(=O)[C]1CCC(Cl)C1 + [H]; 4.201
- C-H: CS(=O)(=O)C1[CH]C(Cl)CC1 + [H]; 4.194
- C-Cl: CS(=O)(=O)C1C[CH]CC1 + [Cl]; 3.671
- C-S: [CH3] + O=[S](=O)C1CCC(Cl)C1; 3.120
- C-S: C[S](=O)=O + ClC1C[CH]CC1; 3.066

CS(=O)(=O)C1CCC(N)C1

- C-H: [CH2]S(=O)(=O)C1CCC(N)C1 + [H]; 4.526
- N-H: CS(=O)(=O)C1CCC([NH])C1 + [H]; 4.402
- C-H: CS(=O)(=O)C1C[CH]C(N)C1 + [H]; 4.309
- C-H: CS(=O)(=O)C1[CH]CC(N)C1 + [H]; 4.244
- C-H: CS(=O)(=O)C1[CH]C(N)CC1 + [H]; 4.228
- C-H: CS(=O)(=O)[C]1CCC(N)C1 + [H]; 4.187
- C-H: CS(=O)(=O)C1CC[C](N)C1 + [H]; 4.003
- C-N: CS(=O)(=O)C1C[CH]CC1 + [NH2]; 3.744
- C-S: C[S](=O)=O + NC1C[CH]CC1; 3.113
- C-S: [CH3] + NC1CCC([S](=O)=O)C1; 3.091

CS(=O)(=O)C1CCC(c2ccccc2)C1

- C-H: CS(=O)(=O)C1CCC(c2cc[c]cc2)C1 + [H]; 4.898
- C-H: CS(=O)(=O)C1CCC(c2c[c]ccc2)C1 + [H]; 4.881
- C-H: CS(=O)(=O)C1CCC(c2[c]cccc2)C1 + [H]; 4.866
- C-H: [CH2]S(=O)(=O)C1CCC(c2ccccc2)C1 + [H]; 4.530
- C-C: CS(=O)(=O)C1C[CH]CC1 + [c]1ccccc1; 4.400
- C-H: CS(=O)(=O)C1C[CH]C(c2ccccc2)C1 + [H]; 4.251
- C-H: CS(=O)(=O)C1[CH]CC(c2ccccc2)C1 + [H]; 4.226
- C-H: CS(=O)(=O)[C]1CCC(c2ccccc2)C1 + [H]; 4.212
- C-H: CS(=O)(=O)C1[CH]C(c2ccccc2)CC1 + [H]; 4.154
- C-H: CS(=O)(=O)C1CC[C](c2ccccc2)C1 + [H]; 3.708
- C-S: [CH3] + O=[S](=O)C1CCC(c2ccccc2)C1; 3.102
- C-S: C[S](=O)=O + [CH]1CCC(c2ccccc2)C1; 3.089

CS(=O)C1CCC([Si](C)(C)C)C1

- C-H: [CH2]S(=O)C1CCC([Si](C)(C)C)C1 + [H]; 4.365
- C-H: CS(=O)[C]1CCC([Si](C)(C)C)C1 + [H]; 4.182
- C-H: CS(=O)C1[CH]CC([Si](C)(C)C)C1 + [H]; 4.177
- C-H: CS(=O)C1C[CH]C([Si](C)(C)C)C1 + [H]; 4.167
- C-H: CS(=O)C1[CH]C([Si](C)(C)C)CC1 + [H]; 4.067
- C-H: CS(=O)C1CC[C]([Si](C)(C)C)C1 + [H]; 4.056
- C-Si: C[Si](C)C1CCC(S(C)=O)C1 + [CH3]; 4.029
- C-Si: CS(=O)C1C[CH]CC1 + C[Si](C)C; 3.780
- C-S: [CH3] + C[Si](C)(C)C1CCC([S]=O)C1; 2.370
- C-S: C[S]=O + C[Si](C)(C)C1C[CH]CC1; 2.313